Reaction enthalpies from bond strengths (computed, gas phase, 298.15 K, bond dissociation enthalpies in kcal/mol, ±0.6 kcal/mol):

CP(C)c1cc(CC(=O)O)[nH]n1 + Cl (hydrogen chloride) -> CP(CCl)c1cc(CC(=O)O)[nH]n1 + [H][H] (hydrogen): ΔH 17.4 kcal/mol
  broken: C-H in CP(C)c1cc(CC(=O)O)[nH]n1 98.9, Cl-H in Cl (hydrogen chloride) 103.0
  formed: C-Cl in CP(CCl)c1cc(CC(=O)O)[nH]n1 80.4, H-H in [H][H] (hydrogen) 104.1